Conformers of C#CCNC(=O)c1cccc(CC)c1 (computed, gas phase, atoms numbered as in the SMILES, hydrogens last, from a machine-learned potential, ±0.1 kcal/mol)

conformer: shape | energy above the lowest (kcal/mol)
1: C2-C3-N4-C5 -177°; C3-N4-C5-O6 4°; N4-C5-C7-C8 -22°; C10-C11-C12-C13 89° | 0.00
2: C2-C3-N4-C5 175°; C3-N4-C5-O6 -4°; N4-C5-C7-C8 22°; C10-C11-C12-C13 85° | 0.00
3: C2-C3-N4-C5 177°; C3-N4-C5-O6 -4°; N4-C5-C7-C8 -159°; C10-C11-C12-C13 -88° | 0.13
4: C2-C3-N4-C5 -178°; C3-N4-C5-O6 4°; N4-C5-C7-C8 159°; C10-C11-C12-C13 -92° | 0.17